Computed conformers of O=C(Cc1cccs1)O/N=C\Br (isolated molecules, atoms numbered as in the SMILES, hydrogens last, ±0.1 kcal/mol)

{"conformer": "1", "shape": "O1-C2-C3-C4 102°; C2-C3-C4-C5 -95°; O1-C2-O9-N10 -2°; C2-O9-N10-C11 -175°", "relative_energy_kcal_per_mol": 0.00}
{"conformer": "2", "shape": "O1-C2-C3-C4 -101°; C2-C3-C4-C5 -82°; O1-C2-O9-N10 3°; C2-O9-N10-C11 176°", "relative_energy_kcal_per_mol": 0.19}